Conformers (calculated, gas phase, atoms numbered as in the SMILES, hydrogens last, ±0.4 kJ/mol)

CN(C)[C@@]1(NS(=O)(=O)[C@@H]2CCN[C@@H](F)C2)CSc2nc[nH]c21

conformer,shape,energy above the lowest (kJ/mol)
1,C1-N2-C4-N5 65°; N2-C4-N5-S6 -108°; C4-N5-S6-O7 19°; N5-S6-C9-C10 -174°; S6 on C9 equatorial; F14 on C13 axial; hydrogen bond N21-H···O7 2.02 Å,0.0
2,C1-N2-C4-N5 63°; N2-C4-N5-S6 -178°; C4-N5-S6-O7 -30°; N5-S6-C9-C10 -177°; S6 on C9 equatorial; F14 on C13 axial,5.0
3,C1-N2-C4-N5 176°; N2-C4-N5-S6 -65°; C4-N5-S6-O7 -6°; N5-S6-C9-C10 -177°; S6 on C9 equatorial; F14 on C13 axial; hydrogen bond N21-H···O7 2.21 Å,6.1
4,C1-N2-C4-N5 163°; N2-C4-N5-S6 -72°; C4-N5-S6-O7 2°; N5-S6-C9-C10 50°; S6 on C9 equatorial; F14 on C13 axial; hydrogen bond N21-H···O7 2.15 Å,10.4
5,C1-N2-C4-N5 158°; N2-C4-N5-S6 -71°; C4-N5-S6-O7 -139°; N5-S6-C9-C10 50°; S6 on C9 equatorial; F14 on C13 axial; hydrogen bond N21-H···O8 1.99 Å,10.4

CN(C)[C@@]1(NS(=O)(=O)[C@@H]2CCN[C@H](F)C2)CSc2nc[nH]c21

conformer,shape,energy above the lowest (kJ/mol)
1,C1-N2-C4-N5 -54°; N2-C4-N5-S6 -102°; C4-N5-S6-O7 36°; N5-S6-C9-C10 -61°; S6 on C9 equatorial; F14 on C13 equatorial,0.0
2,C1-N2-C4-N5 175°; N2-C4-N5-S6 -63°; C4-N5-S6-O7 -8°; N5-S6-C9-C10 65°; hydrogen bond N21-H···O7 2.21 Å,2.4
3,C1-N2-C4-N5 161°; N2-C4-N5-S6 -25°; C4-N5-S6-O7 -179°; N5-S6-C9-C10 74°; S6 on C9 equatorial; F14 on C13 equatorial; hydrogen bond N21-H···N12 2.01 Å,12.3
4,C1-N2-C4-N5 -66°; N2-C4-N5-S6 -50°; C4-N5-S6-O7 -41°; N5-S6-C9-C10 -168°; S6 on C9 equatorial; F14 on C13 equatorial; hydrogen bond N21-H···O7 2.19 Å,17.7
5,C1-N2-C4-N5 -170°; N2-C4-N5-S6 179°; C4-N5-S6-O7 -118°; N5-S6-C9-C10 65°; S6 on C9 equatorial; F14 on C13 equatorial,21.1